Dissociation curves, calculated (isolated molecules, molecules kept rigid in the shapes that they have in contact, zero with the same shapes far apart, machine-learned potential, ±0.4 kJ/mol):

CCO and N#Cc1ccccc1, C···C:

distance (Å)  energy (kJ/mol)
3.27          -6.2
3.47          -13.8
3.67          -15.5
3.87          -14.6
4.07          -12.7
4.37          -9.6
4.67          -7.0
5.17          -4.0
5.67          -2.4
6.67          -1.0
7.67          -0.4
9.67          -0.1

O=CCC(=O)Br and C#C, Br···C:

distance (Å)  energy (kJ/mol)
3.47          -11.1
3.67          -15.7
3.87          -16.9
4.07          -16.1
4.27          -14.5
4.57          -11.6
4.87          -8.9
5.37          -5.5
5.87          -3.2
6.87          -1.1
7.87          -0.4
9.87          0.0

ClC[SiH2]C1CC1 and CC(N)=O, Cl···H:

distance (Å)  energy (kJ/mol)
2.07          -17.3
2.27          -29.5
2.47          -32.2
2.67          -30.7
2.87          -27.6
3.17          -22.5
3.47          -17.8
3.97          -11.9
4.47          -8.0
5.47          -3.8
6.47          -1.9
8.47          -0.8

C=CC[C@@H](C)Cl and CN, Cl···N:

distance (Å)  energy (kJ/mol)
3.09          -9.9
3.29          -16.6
3.49          -18.1
3.69          -17.2
3.89          -15.3
4.19          -12.0
4.49          -9.1
4.99          -5.6
5.49          -3.5
6.49          -1.6
7.49          -0.8
9.49          -0.3